## Electron affinities of radicals, calculated (isolated molecules, 298.15 K, ±2 kJ/mol)

| radical | anion | electron affinity (kJ/mol) |
| --- | --- | --- |
| [CH2]C(=O)ON=CC(C)(C)C | [CH2-]C(=O)ON=CC(C)(C)C | 183.6 |
| [CH2]C(=O)ON=CC(F)(F)F | [CH2-]C(=O)ON=CC(F)(F)F | 233.1 |
| [CH2]C(=O)ON=CC(N)=O | [CH2-]C(=O)ON=CC(N)=O | 233.8 |
| CC(=O)ON=CC([NH])=O | CC(=O)ON=CC([NH-])=O | 341.5 |
| [CH2]C(=O)ON=CC1CO1 | [CH2-]C(=O)ON=CC1CO1 | 200.8 |
| [CH2]C(=O)ON=CCF | [CH2-]C(=O)ON=CCF | 206.8 |
| [CH2]C(=O)ON=CCN | [CH2-]C(=O)ON=CCN | 191.3 |
| CC(=O)ON=CC[NH] | CC(=O)ON=CC[NH-] | 156.9 |
| [CH2]C(=O)ON=CCO | [CH2-]C(=O)ON=CCO | 208.8 |
| CC(=O)ON=CC[O] | CC(=O)ON=CC[O-] | 252.1 |
| [CH2]C(=O)ON=CCc1ccccc1 | [CH2-]C(=O)ON=CCc1ccccc1 | 197.0 |
| [CH2]C(=O)ON=CF | [CH2-]C(=O)ON=CF | 201.7 |
| [CH2]C(=O)ON=COc1ccccc1 | [CH2-]C(=O)ON=COc1ccccc1 | 191.2 |
| [CH2]C(=O)ON=CP(C)C | [CH2-]C(=O)ON=CP(C)C | 193.8 |
| [CH2]C(=O)ON=CS | [CH2-]C(=O)ON=CS | 210.0 |
| CC(=O)ON=C[S] | CC(=O)ON=C[S-] | 309.0 |